# Conformers (calculated, isolated molecules, atoms numbered as in the SMILES, hydrogens last, from a machine-learned potential, ±0.004 eV)

## N#C[C@H]1C[C@H]1/C=C\CCl

{"conformer": "1", "shape": "C4-C5-C6-C7 -142°; C6-C7-C8-Cl9 -97°", "delta_e_ev": 0.000}
{"conformer": "2", "shape": "C4-C5-C6-C7 -55°; C6-C7-C8-Cl9 109°", "delta_e_ev": 0.032}
{"conformer": "3", "shape": "C4-C5-C6-C7 139°; C6-C7-C8-Cl9 112°", "delta_e_ev": 0.036}
{"conformer": "4", "shape": "C4-C5-C6-C7 -72°; C6-C7-C8-Cl9 -109°", "delta_e_ev": 0.056}

## N#C[C@H]1C[C@@H]1/C=C/CCl

{"conformer": "1", "shape": "C4-C5-C6-C7 23°; C6-C7-C8-Cl9 117°", "delta_e_ev": 0.000}
{"conformer": "2", "shape": "C4-C5-C6-C7 -95°; C6-C7-C8-Cl9 -117°", "delta_e_ev": 0.014}
{"conformer": "3", "shape": "C4-C5-C6-C7 -94°; C6-C7-C8-Cl9 118°", "delta_e_ev": 0.032}
{"conformer": "4", "shape": "C4-C5-C6-C7 25°; C6-C7-C8-Cl9 0°", "delta_e_ev": 0.037}

## N#C[C@H]1C[C@@H]1/C=C\CCl

{"conformer": "1", "shape": "C4-C5-C6-C7 150°; C6-C7-C8-Cl9 -108°", "delta_e_ev": 0.000}
{"conformer": "2", "shape": "C4-C5-C6-C7 -121°; C6-C7-C8-Cl9 108°", "delta_e_ev": 0.017}
{"conformer": "3", "shape": "C4-C5-C6-C7 47°; C6-C7-C8-Cl9 -109°", "delta_e_ev": 0.024}
{"conformer": "4", "shape": "C4-C5-C6-C7 55°; C6-C7-C8-Cl9 118°", "delta_e_ev": 0.077}
{"conformer": "5", "shape": "C4-C5-C6-C7 -39°; C6-C7-C8-Cl9 -101°", "delta_e_ev": 0.147}

## N#C[C@H]1C[C@H]1/C=C/CF

{"conformer": "1", "shape": "C4-C5-C6-C7 -143°; C6-C7-C8-F9 123°", "delta_e_ev": 0.000}
{"conformer": "2", "shape": "C4-C5-C6-C7 -20°; C6-C7-C8-F9 124°", "delta_e_ev": 0.034}

## N#C[C@H]1C[C@H]1/C=C\N

{"conformer": "1", "shape": "C4-C5-C6-C7 141°; C6-C7-N8-H15 -21°", "delta_e_ev": 0.000}
{"conformer": "2", "shape": "C4-C5-C6-C7 -66°; C6-C7-N8-H15 20°", "delta_e_ev": 0.020}
{"conformer": "3", "shape": "C4-C5-C6-C7 158°; C6-C7-N8-H15 17°", "delta_e_ev": 0.058}
{"conformer": "4", "shape": "C4-C5-C6-C7 17°; C6-C7-N8-H15 171°", "delta_e_ev": 0.109}

## N#C[C@H]1C[C@H]1/C=C/S

{"conformer": "1", "shape": "C4-C5-C6-C7 -146°; C6-C7-S8-H15 2°", "delta_e_ev": 0.000}
{"conformer": "2", "shape": "C4-C5-C6-C7 -31°; C6-C7-S8-H15 -3°", "delta_e_ev": 0.040}
{"conformer": "3", "shape": "C4-C5-C6-C7 -27°; C6-C7-S8-H15 158°", "delta_e_ev": 0.057}
{"conformer": "4", "shape": "C4-C5-C6-C7 116°; C6-C7-S8-H15 156°", "delta_e_ev": 0.068}